## Reaction enthalpies from bond strengths, computed (gas phase, 298.15 K, bond dissociation enthalpies in kcal/mol, ±0.6 kcal/mol)

O=C(Cc1ccncc1)OCBr + N (ammonia) → NCOC(=O)Cc1ccncc1 + Br (hydrogen bromide)
Broken: C-Br in O=C(Cc1ccncc1)OCBr 68.1, N-H in N (ammonia) 107.2
Formed: C-N in NCOC(=O)Cc1ccncc1 92.5, Br-H in Br (hydrogen bromide) 87.2
ΔH = 175.3 - 179.7 = -4.4 kcal/mol